# Isomers of C8H7NO3, computed (gas phase, 298.15 K, ±0.2 kcal/mol)

isomer: enthalpy above the lowest of these (kcal/mol)
C=C/C=C(/C(=O)C#N)C(=O)OC: 0.0
C=C/C=C(\C(=O)C#N)C(=O)OC: 0.8